Calculated positions (Å), relaxed molecules. Atoms in the order of the SMILES, hydrogens last

C=C[C@@H](O/C=C/CC(=O)O)C(C)=O

atom x y z
C1 -0.421 3.064 2.261
C2 -0.008 1.813 2.444
C3 -0.131 0.718 1.427
O4 -0.817 1.209 0.295
C5 -1.202 0.283 -0.620
C6 -0.994 -1.036 -0.589
C7 -1.475 -1.911 -1.712
C8 -0.306 -2.489 -2.468
O9 0.022 -2.196 -3.586
O10 0.370 -3.383 -1.716
C11 1.289 0.244 1.088
C12 1.997 0.943 -0.035
O13 1.796 -0.623 1.764
H14 -0.905 3.366 1.344
H15 -0.288 3.802 3.037
H16 0.476 1.512 3.364
H17 -0.664 -0.133 1.861
H18 -1.728 0.756 -1.437
H19 -0.454 -1.518 0.214
H20 -2.076 -1.344 -2.419
H21 -2.070 -2.736 -1.320
H22 1.120 -3.677 -2.248
H23 1.568 0.622 -0.984
H24 1.853 2.020 0.041
H25 3.052 0.691 -0.007

Bonds of each atom but hydrogen, with their lengths:
C1: C2 1.330, H14 1.080, H15 1.079
C2: C1 1.330, C3 1.499, H16 1.082
C3: C2 1.499, O4 1.412, C11 1.535, H17 1.094
O4: C3 1.412, C5 1.358
C5: O4 1.358, C6 1.336, H18 1.081
C6: C5 1.336, C7 1.503, H19 1.081
C7: C6 1.503, C8 1.507, H20 1.087, H21 1.090
C8: C7 1.507, O9 1.201, O10 1.350
O9: C8 1.201
O10: C8 1.350, H22 0.965
C11: C3 1.535, C12 1.500, O13 1.211
C12: C11 1.500, H23 1.090, H24 1.089, H25 1.085
O13: C11 1.211

Double bonds: C1=C2, C5=C6, C8=O9, C11=O13

C3 [C@@H]: H17, O4, C11 clockwise seen from C2
C5=C6 E: O4 and C7 on opposite sides

O=CCO/C=C/C(F)F

atom x y z
O1 -0.083 -3.958 -0.502
C2 0.607 -2.986 -0.339
C3 0.023 -1.602 -0.186
O4 1.104 -0.704 -0.027
C5 0.780 0.596 0.113
C6 -0.442 1.133 0.121
C7 -0.586 2.595 0.283
F8 -1.240 3.135 -0.784
F9 -1.350 2.885 1.374
H10 1.707 -3.041 -0.294
H11 -0.565 -1.356 -1.074
H12 -0.636 -1.581 0.686
H13 1.669 1.202 0.224
H14 -1.352 0.564 0.012
H15 0.365 3.116 0.392

Bonds of each atom but hydrogen, with their lengths:
O1: C2 1.203
C2: O1 1.203, C3 1.510, H10 1.102
C3: C2 1.510, O4 1.414, H11 1.093, H12 1.093
O4: C3 1.414, C5 1.347
C5: O4 1.347, C6 1.335, H13 1.082
C6: C5 1.335, C7 1.478, H14 1.079
C7: C6 1.478, F8 1.363, F9 1.363, H15 1.090
F8: C7 1.363
F9: C7 1.363

Double bonds: O1=C2, C5=C6

C5=C6 E: O4 and C7 on opposite sides

CC(=C=O)[N+](=O)[O-]

atom x y z
C1 0.830 0.608 0.773
C2 -0.132 -0.224 -0.005
C3 -0.595 -1.418 0.359
O4 -0.962 -2.446 0.724
N5 -0.648 0.228 -1.258
O6 -0.269 1.316 -1.660
O7 -1.440 -0.514 -1.842
H8 1.724 0.801 0.185
H9 1.114 0.087 1.684
H10 0.378 1.562 1.039

Bonds of each atom but hydrogen, with their lengths:
C1: C2 1.491, H8 1.087, H9 1.087, H10 1.089
C2: C1 1.491, C3 1.331, N5 1.428
C3: C2 1.331, O4 1.151
O4: C3 1.151
N5: C2 1.428, O6 1.220, O7 1.232
O6: N5 1.220
O7: N5 1.232

Double bonds: C2=C3, C3=O4, N5=O6

C=C/C=C\C=C\CO

atom x y z
C1 -0.194 1.333 3.542
C2 -0.078 0.913 2.275
C3 -1.225 0.675 1.421
C4 -1.193 0.240 0.143
C5 -0.004 -0.081 -0.621
C6 -0.040 -0.503 -1.894
C7 1.180 -0.852 -2.680
O8 1.155 -2.204 -3.125
H9 0.675 1.505 4.160
H10 -1.165 1.513 3.983
H11 0.911 0.745 1.869
H12 -2.193 0.872 1.866
H13 -2.137 0.113 -0.375
H14 0.963 0.025 -0.142
H15 -0.995 -0.629 -2.395
H16 1.238 -0.256 -3.589
H17 2.075 -0.651 -2.086
H18 1.032 -2.759 -2.353

Bonds of each atom but hydrogen, with their lengths:
C1: C2 1.340, H9 1.080, H10 1.082
C2: C1 1.340, C3 1.450, H11 1.082
C3: C2 1.450, C4 1.350, H12 1.083
C4: C3 1.350, C5 1.449, H13 1.084
C5: C4 1.449, C6 1.342, H14 1.084
C6: C5 1.342, C7 1.493, H15 1.086
C7: C6 1.493, O8 1.424, H16 1.089, H17 1.093
O8: C7 1.424, H18 0.959

Double bonds: C1=C2, C3=C4, C5=C6

C3=C4 Z: C2 and C5 on the same side
C5=C6 E: C4 and C7 on opposite sides

C[Si](C)(C)C[C@@H](C#N)B(O)O

atom x y z
C1 -1.328 -2.487 0.003
Si2 -0.427 -0.935 0.516
C3 1.397 -1.104 0.146
C4 -0.678 -0.633 2.339
C5 -1.163 0.484 -0.495
C6 -0.316 1.767 -0.650
C7 0.115 2.328 0.626
N8 0.551 2.766 1.606
B9 0.955 1.588 -1.601
O10 0.766 0.882 -2.745
O11 2.169 2.137 -1.347
H12 -1.175 -2.699 -1.056
H13 -0.977 -3.351 0.571
H14 -2.402 -2.394 0.172
H15 1.577 -1.285 -0.915
H16 1.958 -0.215 0.439
H17 1.814 -1.945 0.702
H18 -0.298 -1.476 2.919
H19 -0.164 0.267 2.675
H20 -1.738 -0.522 2.575
H21 -1.363 0.111 -1.501
H22 -2.134 0.739 -0.060
H23 -0.926 2.537 -1.134
H24 1.562 0.851 -3.281
H25 2.224 2.592 -0.503

Bonds of each atom but hydrogen, with their lengths:
C1: Si2 1.866, H12 1.091, H13 1.092, H14 1.091
Si2: C1 1.866, C3 1.869, C4 1.865, C5 1.891
C3: Si2 1.869, H15 1.091, H16 1.091, H17 1.091
C4: Si2 1.865, H18 1.092, H19 1.090, H20 1.092
C5: Si2 1.891, C6 1.545, H21 1.091, H22 1.094
C6: C5 1.545, C7 1.459, B9 1.597, H23 1.095
C7: C6 1.459, N8 1.159
N8: C7 1.159
B9: C6 1.597, O10 1.358, O11 1.356
O10: B9 1.358, H24 0.960
O11: B9 1.356, H25 0.960

Triple bond: C7#N8

C6 [C@@H]: H23, C7, B9 clockwise seen from C5

C#CC#CCCC=C

atom x y z
C1 0.046 4.565 -0.083
C2 -0.045 3.393 -0.371
C3 -0.145 2.064 -0.695
C4 -0.238 0.892 -0.986
C5 -0.317 -0.529 -1.308
C6 0.565 -1.388 -0.388
C7 0.146 -1.307 1.045
C8 -0.240 -2.356 1.768
H9 0.125 5.591 0.170
H10 -1.355 -0.856 -1.227
H11 -0.012 -0.672 -2.346
H12 1.599 -1.052 -0.492
H13 0.518 -2.423 -0.727
H14 0.158 -0.320 1.496
H15 -0.264 -3.352 1.344
H16 -0.539 -2.251 2.801

Bonds of each atom but hydrogen, with their lengths:
C1: C2 1.210, H9 1.060
C2: C1 1.210, C3 1.372
C3: C2 1.372, C4 1.211
C4: C3 1.211, C5 1.459
C5: C4 1.459, C6 1.537, H10 1.091, H11 1.091
C6: C5 1.537, C7 1.495, H12 1.092, H13 1.090
C7: C6 1.495, C8 1.331, H14 1.085
C8: C7 1.331, H15 1.083, H16 1.081

Double bond: C7=C8
Triple bonds: C1#C2, C3#C4